## Dissociation curves, calculated (isolated molecules, molecules kept rigid in the shapes that they have in contact, zero with the same shapes far apart, ±0.4 kJ/mol)

### CC(=O)/N=C/N and CC#N, H···N

distance (Å)  interaction energy (kJ/mol)
1.69          -14
1.89          -27
2.09          -29
2.29          -28
2.49          -25
2.79          -20
3.09          -16
3.59          -11
4.09          -8
5.09          -4
6.09          -3
8.09          -1

### CC(C)C[SiH3] and CO, Si···O

distance (Å)  interaction energy (kJ/mol)
3.10          -8
3.30          -12
3.50          -13
3.70          -12
3.90          -11
4.20          -9
4.50          -7
5.00          -4
5.50          -3
6.50          -1
7.50          -1
9.50          0

### F and OCCO, H···O

distance (Å)  interaction energy (kJ/mol)
1.25          -5
1.45          -41
1.65          -48
1.85          -44
2.05          -38
2.35          -27
2.65          -20
3.15          -11
3.65          -7
4.65          -3
5.65          -1
7.65          0

### BrBr and [H][H], Br···H

distance (Å)  interaction energy (kJ/mol)
2.61          0
2.81          -3
3.01          -3
3.21          -3
3.41          -2
3.71          -2
4.01          -1
4.51          -1
5.01          0
6.01          0
7.01          0
9.01          0

### S and CS, S···S

distance (Å)  interaction energy (kJ/mol)
3.56          -5
3.76          -10
3.96          -11
4.16          -11
4.36          -9
4.66          -7
4.96          -5
5.46          -3
5.96          -2
6.96          -1
7.96          0
9.96          0

### NCBCCF and N#Cc1ccccc1, B···N

distance (Å)  interaction energy (kJ/mol)
2.47          -26
2.67          -33
2.87          -35
3.07          -34
3.27          -31
3.57          -26
3.87          -21
4.37          -15
4.87          -10
5.87          -5
6.87          -3
8.87          -1